# Conformers of CP(C)c1c(/C=N/O)cccc1C(=O)O (computed, isolated molecules, atoms numbered as in the SMILES, hydrogens last, ±0.4 kJ/mol)

{"conformer": "1", "shape": "C1-P2-C4-C5 151°; C4-C5-C6-N7 157°; C6-N7-O8-H23 179°; C11-C12-C13-O14 125°; C12-C13-O15-H27 175°", "energy_above_the_lowest_kj_per_mol": 0.0}
{"conformer": "2", "shape": "C1-P2-C4-C5 -24°; C4-C5-C6-N7 151°; C6-N7-O8-H23 179°; C11-C12-C13-O14 -142°; C12-C13-O15-H27 -177°", "energy_above_the_lowest_kj_per_mol": 2.2}
{"conformer": "3", "shape": "C1-P2-C4-C5 -154°; C4-C5-C6-N7 157°; C6-N7-O8-H23 179°; C11-C12-C13-O14 46°; C12-C13-O15-H27 177°", "energy_above_the_lowest_kj_per_mol": 4.1}
{"conformer": "4", "shape": "C1-P2-C4-C5 100°; C4-C5-C6-N7 -158°; C6-N7-O8-H23 -179°; C11-C12-C13-O14 57°; C12-C13-O15-H27 176°", "energy_above_the_lowest_kj_per_mol": 5.2}
{"conformer": "5", "shape": "C1-P2-C4-C5 150°; C4-C5-C6-N7 30°; C6-N7-O8-H23 -180°; C11-C12-C13-O14 128°; C12-C13-O15-H27 175°", "energy_above_the_lowest_kj_per_mol": 5.8}